## Computed isomers of C7H8O4 (isolated molecules, 298.15 K, from a machine-learned potential, ±0.9 kJ/mol)

isomer: ΔH relative to the lowest isomer listed (kJ/mol)
C=C(/C=C/C(=O)OC)C(=O)O: 0.0
C=C(/C=C\C(=O)OC)C(=O)O: 13.2